Isomers (computed, isolated molecules, 298.15 K)

C12H11N (±0.02 eV):

isomer	relative enthalpy (eV)
C#C[C@H](C#N)Cc1ccc(C)cc1	2.291
N#CCC#CCCc1ccccc1	2.225
C#CCC[C@H](C#N)c1ccccc1	2.188
C#CCc1cccc(CCC#N)c1	2.181
C#CC[C@H](C#N)Cc1ccccc1	2.181
CC#C[C@H](CC#N)c1ccccc1	2.069
CC#CCCc1ccc(C#N)cc1	1.966
C=CC/C=C/c1cccc(C#N)c1	1.566
C=CCc1cccc(/C=C/C#N)c1	1.519
C=Cc1cccc(/C=C/CC#N)c1	1.478
c1ccc(Cc2ccncc2)cc1	0.386
Nc1ccc(-c2ccccc2)cc1	0.000

C7H15NSi (±0.008 eV):

isomer	relative enthalpy (eV)
C=C[C@H]1N[C@H]1[Si](C)(C)C	0.020
C=C[C@H]1N[C@@H]1[Si](C)(C)C	0.000

C13H23NO2S (±0.012 eV):

isomer	relative enthalpy (eV)
O=S(=O)([C@H]1CC[C@H]2CC[C@@H]2C1)[C@@H]1CCCCN1	0.344
O=S(=O)([C@H]1CC[C@@H]2CC[C@H]2C1)[C@H]1CCCCN1	0.168
O=S(=O)([C@H]1CC[C@H]2CC[C@H]2C1)[C@@H]1CCCCN1	0.077
O=S(=O)([C@H]1CC[C@H]2CC[C@H]2C1)[C@H]1CCCCN1	0.000

C17H20N3O2PS (±0.015 eV):

isomer	relative enthalpy (eV)
C#CCc1cncc2c(C(=O)N[C@]3(O)C[C@@]3(SC)P(C)C)c[nH]c12	0.022
C#CCc1cncc2c(C(=O)N[C@]3(O)C[C@]3(SC)P(C)C)c[nH]c12	0.000